Calculated positions (Å), relaxed molecules. Atoms in the order of the SMILES, hydrogens last

Positions:
C1 -0.919 -2.111 -2.882
C2 0.318 -2.076 -2.029
O3 1.260 -2.842 -2.270
C4 0.358 -1.135 -0.931
C5 1.441 -1.082 -0.110
O6 2.499 -1.866 -0.272
C7 1.586 -0.169 1.072
C8 0.465 0.813 1.249
C9 0.486 2.037 0.581
C10 -0.559 2.943 0.711
C11 -1.638 2.617 1.522
Cl12 -2.942 3.741 1.696
C13 -1.683 1.406 2.199
C14 -0.629 0.512 2.057
H15 -1.773 -2.408 -2.273
H16 -1.132 -1.118 -3.277
H17 -0.785 -2.816 -3.696
H18 -0.477 -0.477 -0.756
H19 2.298 -2.430 -1.065
H20 2.540 0.350 0.958
H21 1.686 -0.803 1.956
H22 1.328 2.285 -0.052
H23 -0.540 3.891 0.195
H24 -2.529 1.173 2.829
H25 -0.660 -0.433 2.584

Bonds of each atom but hydrogen, with their lengths:
C1: C2 1.503, H15 1.090, H16 1.090, H17 1.085
C2: C1 1.503, O3 1.238, C4 1.447
O3: C2 1.238
C4: C2 1.447, C5 1.360, H18 1.077
C5: C4 1.360, O6 1.327, C7 1.501
O6: C5 1.327, H19 0.994
C7: C5 1.501, C8 1.501, H20 1.092, H21 1.092
C8: C7 1.501, C9 1.395, C14 1.393
C9: C8 1.395, C10 1.389, H22 1.082
C10: C9 1.389, C11 1.389, H23 1.080
C11: C10 1.389, Cl12 1.730, C13 1.388
Cl12: C11 1.730
C13: C11 1.388, C14 1.389, H24 1.080
C14: C8 1.393, C13 1.389, H25 1.082

Double bonds: C2=O3, C4=C5
Aromatic bonds: C8:C9, C8:C14, C9:C10, C10:C11, C11:C13, C13:C14

SMILES: CC(=O)/C=C(\O)Cc1ccc(Cl)cc1

---

Positions:
C1 -0.023 3.123 0.196
O2 0.476 1.863 0.670
C3 -0.440 1.091 1.242
O4 -1.608 1.363 1.354
C5 0.118 -0.233 1.684
C6 -0.464 -1.452 1.033
C7 -0.267 -1.408 -0.461
C8 -1.295 -1.039 -1.320
C9 -1.042 -0.975 -2.686
N10 0.142 -1.250 -3.236
C11 1.126 -1.601 -2.401
C12 0.975 -1.689 -1.025
N13 0.994 -0.385 2.599
O14 1.405 0.836 3.136
H15 0.832 3.624 -0.240
H16 -0.798 2.960 -0.547
H17 -0.429 3.697 1.025
H18 -1.530 -1.487 1.263
H19 0.017 -2.327 1.467
H20 -2.277 -0.798 -0.936
H21 -1.829 -0.691 -3.372
H22 2.081 -1.819 -2.860
H23 1.813 -1.970 -0.400
H24 2.022 0.563 3.818

Bonds of each atom but hydrogen, with their lengths:
C1: O2 1.436, H15 1.083, H16 1.086, H17 1.087
O2: C1 1.436, C3 1.327
C3: O2 1.327, O4 1.204, C5 1.503
O4: C3 1.204
C5: C3 1.503, C6 1.499, N13 1.276
C6: C5 1.499, C7 1.508, H18 1.091, H19 1.089
C7: C6 1.508, C8 1.390, C12 1.393
C8: C7 1.390, C9 1.391, H20 1.082
C9: C8 1.391, N10 1.334, H21 1.082
N10: C9 1.334, C11 1.337
C11: N10 1.337, C12 1.387, H22 1.082
C12: C7 1.393, C11 1.387, H23 1.083
N13: C5 1.276, O14 1.396
O14: N13 1.396, H24 0.959

Double bonds: C3=O4, C5=N13
Aromatic bonds: C7:C8, C7:C12, C8:C9, C9:N10, N10:C11, C11:C12

SMILES: COC(=O)/C(Cc1ccncc1)=N\O